Calculated proton affinities of CN(Cc1ccc(C#N)cc1)N=O (gas phase, 298.15 K, ±0.6 kcal/mol)

ion formed,atom,proton affinity (kcal/mol)
CN(Cc1ccc(C#[NH+])cc1)N=O,N,195.3